Reaction energies, calculated (isolated molecules, 298.15 K, machine-learned potential, ±2 kJ/mol):

reaction: type | ΔH (kJ/mol) | Gibbs energy of reaction (kJ/mol)
OCN1CCC(Cl)C1 → OCN1CC=CC1 + hydrogen chloride, Cl: loss of hydrogen chloride | 62 | 17
OCN1CCC(Cl)C1 → OCN1C=CCC1 + hydrogen chloride, Cl: loss of hydrogen chloride | 46 | 3
CP(C)C1(C)CC1 + hydrogen, [H][H] → CCC(C)P(C)C: opening of the three-membered ring with hydrogen | -138 | -107
CP(C)C1(C)CC1 + chlorine, ClCl → CP(C)C1(CCl)CC1 + hydrogen chloride, Cl: chlorination of a saturated carbon | -116 | -114